Enthalpies of homolysis of CS(=O)(=O)c1cc2ccccc2o1 (calculated, gas phase, 298.15 K, ±0.6 kcal/mol)

{"bond": "C-S", "radicals_formed": "[CH3] (methyl radical) + O=[S](=O)c1cc2ccccc2o1", "enthalpy_of_homolysis_kcal_per_mol": 73.5}
{"bond": "C-S", "radicals_formed": "C[S](=O)=O + [c]1cc2ccccc2o1", "enthalpy_of_homolysis_kcal_per_mol": 85.6}
{"bond": "C-H", "radicals_formed": "[CH2]S(=O)(=O)c1cc2ccccc2o1 + [H] (hydrogen atom)", "enthalpy_of_homolysis_kcal_per_mol": 104.2}
{"bond": "C-H", "radicals_formed": "CS(=O)(=O)c1cc2cc[c]cc2o1 + [H] (hydrogen atom)", "enthalpy_of_homolysis_kcal_per_mol": 113.3}
{"bond": "C-H", "radicals_formed": "CS(=O)(=O)c1cc2c[c]ccc2o1 + [H] (hydrogen atom)", "enthalpy_of_homolysis_kcal_per_mol": 113.5}
{"bond": "C-H", "radicals_formed": "CS(=O)(=O)c1cc2[c]cccc2o1 + [H] (hydrogen atom)", "enthalpy_of_homolysis_kcal_per_mol": 113.9}
{"bond": "C-H", "radicals_formed": "CS(=O)(=O)c1cc2ccc[c]c2o1 + [H] (hydrogen atom)", "enthalpy_of_homolysis_kcal_per_mol": 115.5}
{"bond": "C-H", "radicals_formed": "CS(=O)(=O)c1[c]c2ccccc2o1 + [H] (hydrogen atom)", "enthalpy_of_homolysis_kcal_per_mol": 121.9}